**Enthalpies of isomers (computed, gas phase, 298.15 K, ±1.1 kJ/mol)**

**C3H6ClNO**

| isomer | relative enthalpy (kJ/mol) |
| --- | --- |
| NC[C@H](Cl)C=O | 107 |
| NC(=O)CCCl | 7 |
| N[C@H](C=O)CCl | 103 |
| CNC(=O)CCl | 33 |
| C[C@H](Cl)C(N)=O | 0 |
| O=NCCCCl | 287 |
| OC/C=N/CCl | 147 |
| C[C@H](CCl)N=O | 281 |

**C9H16OS**

| isomer | relative enthalpy (kJ/mol) |
| --- | --- |
| CS[C@H]1C=CCC[C@H]1CCO | 2 |
| CS[C@H]1C=CCC[C@@H]1CCO | 0 |

**C12H11ClO3**

| isomer | relative enthalpy (kJ/mol) |
| --- | --- |
| CC(=O)O[C@H](C=O)/C=C\c1ccc(Cl)cc1 | 10 |
| CC(=O)O[C@H](C=O)/C=C/c1ccc(Cl)cc1 | 0 |

**C11H16BrF4N**

| isomer | relative enthalpy (kJ/mol) |
| --- | --- |
| CC(C)[C@]12C[C@H](F)[C@@]1(Br)[C@H](C(F)(F)F)CCN2 | 16 |
| CC(C)[C@]12C[C@H](F)[C@]1(Br)[C@H](C(F)(F)F)CCN2 | 112 |
| CC(C)[C@]12C[C@@H](F)[C@]1(Br)[C@H](C(F)(F)F)CCN2 | 99 |
| CC(C)[C@]12C[C@H](F)[C@@]1(Br)[C@@H](C(F)(F)F)CCN2 | 0 |